**Bond dissociation enthalpy by substituent (computed, isolated molecules, 298.15 K, machine-learned potential, ±1.9 kJ/mol)**

substituent	molecule	product	bond dissociation enthalpy (kJ/mol)
phenoxy	FCCC#COc1ccccc1	[CH2]CF + [C]#COc1ccccc1	491
dihydroxyboryl	OB(O)C#CCCF	[C]#CB(O)O + [CH2]CF	522
ethyl	CCC#CCCF	[C]#CCC + [CH2]CF	523
methyl	CC#CCCF	[C]#CC + [CH2]CF	523
allyl	C=CCC#CCCF	[C]#CCC=C + [CH2]CF	524
H	C#CCCF	[C]#C + [CH2]CF	525
oxiranyl	FCCC#CC1CO1	[CH2]CF + [C]#CC1CO1	527

substituent	molecule	product	bond dissociation enthalpy (kJ/mol)
ethyl	CCCNC(=O)NCO	CCCN[C]=O + [NH]CO	401
isopropyl	CC(C)CNC(=O)NCO	CC(C)CN[C]=O + [NH]CO	401
cyclopropyl	O=C(NCO)NCC1CC1	O=[C]NCC1CC1 + [NH]CO	403
methyl	CCNC(=O)NCO	CCN[C]=O + [NH]CO	403
methylthio	CSCNC(=O)NCO	CSCN[C]=O + [NH]CO	404
benzyl	O=C(NCO)NCCc1ccccc1	O=[C]NCCc1ccccc1 + [NH]CO	406
trifluoromethyl	O=C(NCO)NCC(F)(F)F	O=[C]NCC(F)(F)F + [NH]CO	408
hydroxy	O=C(NCO)NCO	O=[C]NCO + [NH]CO	412

substituent	molecule	product	bond dissociation enthalpy (kJ/mol)
aminomethyl	NCC(N)C(=O)OCC(F)(F)F	NCC(N)[C]=O + [O]CC(F)(F)F	414
vinyl	C=CC(N)C(=O)OCC(F)(F)F	C=CC(N)[C]=O + [O]CC(F)(F)F	414
isopropyl	CC(C)C(N)C(=O)OCC(F)(F)F	CC(C)C(N)[C]=O + [O]CC(F)(F)F	416
fluoro	NC(F)C(=O)OCC(F)(F)F	NC(F)[C]=O + [O]CC(F)(F)F	417
benzyl	NC(Cc1ccccc1)C(=O)OCC(F)(F)F	NC([C]=O)Cc1ccccc1 + [O]CC(F)(F)F	418
nitro	NC(C(=O)OCC(F)(F)F)[N+](=O)[O-]	NC([C]=O)[N+](=O)[O-] + [O]CC(F)(F)F	419
acetoxy	CC(=O)OC(N)C(=O)OCC(F)(F)F	CC(=O)OC(N)[C]=O + [O]CC(F)(F)F	420
methylsulfonyl	CS(=O)(=O)C(N)C(=O)OCC(F)(F)F	CS(=O)(=O)C(N)[C]=O + [O]CC(F)(F)F	420